## Calculated bond strengths (isolated molecules, 298.15 K, ±0.4 kcal/mol)

### NCCCC(F)(F)F

| bond | radicals formed | bond dissociation enthalpy (kcal/mol) |
| --- | --- | --- |
| C-N | amino radical, [NH2] + [CH2]CCC(F)(F)F | 86.3 |
| C-C | [CH2]N + [CH2]CC(F)(F)F | 83.6 |
| C-C | [CH2]CN + [CH2]C(F)(F)F | 93.8 |
| C-C | [CH2]CCN + F[C](F)F | 102.3 |
| C-F | NCCC[C](F)F + fluorine atom, [F] | 128.0 |
| N-H | [NH]CCCC(F)(F)F + hydrogen atom, [H] | 99.8 |
| C-H | N[CH]CCC(F)(F)F + hydrogen atom, [H] | 92.3 |
| C-H | NC[CH]CC(F)(F)F + hydrogen atom, [H] | 100.5 |
| C-H | NCC[CH]C(F)(F)F + hydrogen atom, [H] | 101.9 |

### NCCCC(F)F

| bond | radicals formed | bond dissociation enthalpy (kcal/mol) |
| --- | --- | --- |
| C-N | amino radical, [NH2] + [CH2]CCC(F)F | 85.7 |
| C-C | [CH2]N + [CH2]CC(F)F | 82.4 |
| C-C | [CH2]CN + [CH2]C(F)F | 92.3 |
| C-C | [CH2]CCN + F[CH]F | 96.2 |
| C-F | NCCC[CH]F + fluorine atom, [F] | 121.6 |
| N-H | [NH]CCCC(F)F + hydrogen atom, [H] | 99.3 |
| C-H | N[CH]CCC(F)F + hydrogen atom, [H] | 91.4 |
| C-H | NC[CH]CC(F)F + hydrogen atom, [H] | 99.4 |
| C-H | NCC[CH]C(F)F + hydrogen atom, [H] | 100.7 |
| C-H | NCCC[C](F)F + hydrogen atom, [H] | 101.0 |

### NCCCC1CCC1

| bond | radicals formed | bond dissociation enthalpy (kcal/mol) |
| --- | --- | --- |
| C-N | amino radical, [NH2] + [CH2]CCC1CCC1 | 85.4 |
| C-C | [CH2]N + [CH2]CC1CCC1 | 81.9 |
| C-C | [CH2]CN + [CH2]C1CCC1 | 88.3 |
| C-C | [CH2]CCN + [CH]1CCC1 | 90.0 |
| N-H | [NH]CCCC1CCC1 + hydrogen atom, [H] | 99.5 |
| C-H | N[CH]CCC1CCC1 + hydrogen atom, [H] | 92.1 |
| C-H | NC[CH]CC1CCC1 + hydrogen atom, [H] | 99.4 |
| C-H | NCC[CH]C1CCC1 + hydrogen atom, [H] | 98.5 |
| C-H | NCCC[C]1CCC1 + hydrogen atom, [H] | 98.5 |
| C-H | NCCCC1[CH]CC1 + hydrogen atom, [H] | 100.4 |
| C-H | NCCCC1C[CH]C1 + hydrogen atom, [H] | 100.1 |

### NCCCC1CO1

| bond | radicals formed | bond dissociation enthalpy (kcal/mol) |
| --- | --- | --- |
| C-N | amino radical, [NH2] + [CH2]CCC1CO1 | 86.5 |
| C-C | [CH2]N + [CH2]CC1CO1 | 83.2 |
| C-C | [CH2]CN + [CH2]C1CO1 | 88.3 |
| C-C | [CH2]CCN + [CH]1CO1 | 97.1 |
| N-H | [NH]CCCC1CO1 + hydrogen atom, [H] | 101.0 |
| C-H | N[CH]CCC1CO1 + hydrogen atom, [H] | 92.2 |
| C-H | NC[CH]CC1CO1 + hydrogen atom, [H] | 100.3 |
| C-H | NCC[CH]C1CO1 + hydrogen atom, [H] | 97.9 |
| C-H | NCCC[C]1CO1 + hydrogen atom, [H] | 102.9 |
| C-H | NCCCC1[CH]O1 + hydrogen atom, [H] | 103.9 |

### NCCCCCO

| bond | radicals formed | bond dissociation enthalpy (kcal/mol) |
| --- | --- | --- |
| C-N | amino radical, [NH2] + [CH2]CCCCO | 86.9 |
| C-C | [CH2]N + [CH2]CCCO | 83.5 |
| C-C | [CH2]CN + [CH2]CCO | 90.7 |
| C-C | [CH2]CCN + [CH2]CO | 90.5 |
| C-C | [CH2]CCCN + [CH2]O | 87.9 |
| C-O | [CH2]CCCCN + hydroxyl radical, [OH] | 95.7 |
| N-H | [NH]CCCCCO + hydrogen atom, [H] | 101.0 |
| C-H | N[CH]CCCCO + hydrogen atom, [H] | 91.8 |
| C-H | NC[CH]CCCO + hydrogen atom, [H] | 96.7 |
| C-H | NCC[CH]CCO + hydrogen atom, [H] | 95.6 |
| C-H | NCCC[CH]CO + hydrogen atom, [H] | 97.0 |
| C-H | NCCCC[CH]O + hydrogen atom, [H] | 92.7 |
| O-H | NCCCCC[O] + hydrogen atom, [H] | 106.1 |

### NCCCCCl

| bond | radicals formed | bond dissociation enthalpy (kcal/mol) |
| --- | --- | --- |
| C-N | amino radical, [NH2] + [CH2]CCCCl | 85.6 |
| C-C | [CH2]N + [CH2]CCCl | 82.5 |
| C-C | [CH2]CN + [CH2]CCl | 89.5 |
| C-C | [CH2]CCN + [CH2]Cl | 88.8 |
| C-Cl | [CH2]CCCN + chlorine atom, [Cl] | 85.5 |
| N-H | [NH]CCCCCl + hydrogen atom, [H] | 99.2 |
| C-H | N[CH]CCCCl + hydrogen atom, [H] | 91.8 |
| C-H | NC[CH]CCCl + hydrogen atom, [H] | 99.1 |
| C-H | NCC[CH]CCl + hydrogen atom, [H] | 97.7 |
| C-H | NCCC[CH]Cl + hydrogen atom, [H] | 97.7 |

### NCCCCN

| bond | radicals formed | bond dissociation enthalpy (kcal/mol) |
| --- | --- | --- |
| C-N | amino radical, [NH2] + [CH2]CCCN | 85.2 |
| C-C | [CH2]N + [CH2]CCN | 81.5 |
| C-C | [CH2]CN + [CH2]CN | 89.0 |
| N-H | [NH]CCCCN + hydrogen atom, [H] | 99.0 |
| C-H | N[CH]CCCN + hydrogen atom, [H] | 91.0 |
| C-H | NC[CH]CCN + hydrogen atom, [H] | 98.5 |